**Isomers, calculated (gas phase, 298.15 K)**

**C4H9N (±0.2 kcal/mol)**

| isomer | enthalpy above the lowest of these (kcal/mol) |
| --- | --- |
| C/C=C/CN | 11.4 |
| pyrrolidine, C1CCNC1 | 4.7 |
| CCC(C)=N | 0.0 |

**C8H11NO5 (±0.2 kcal/mol)**

| isomer | enthalpy above the lowest of these (kcal/mol) |
| --- | --- |
| O=C(O)C[C@@H]1C(=O)NC(=O)[C@@H]1CCO | 2.5 |
| O=C(O)C[C@@H]1C(=O)NC(=O)[C@H]1CCO | 0.0 |

**C16H25N5O3 (±1 kcal/mol)**

| isomer | enthalpy above the lowest of these (kcal/mol) |
| --- | --- |
| CO[C@@H]1[C@@H](/C(=C/N2CCCc3cnnnc32)CCO)OCC[C@@H]1N | 56.7 |
| CN(C)[C@@H]1C[C@@](O)(NC(=O)[C@@]23CCC[C@@H]2C[C@H]3N)Cc2onnc21 | 27.9 |
| COC(=O)[C@@H]1NCC[C@@H]([C@H](C)N2CCC[C@H]2Oc2cccnn2)N1 | 22.5 |
| CC(C)[C@@H]1NCN[C@@H]2[C@@H](C(=O)CC(=O)c3[nH]cnc3N)C[C@@]21CO | 2.1 |
| CN[C@@H]1CNCC[C@H](NN)C[C@H]1C(=O)Nc1ccccc1C(=O)O | 0.0 |

**C10H9BrO2 (±0.2 kcal/mol)**

| isomer | enthalpy above the lowest of these (kcal/mol) |
| --- | --- |
| O=C1O[C@@H](Br)C[C@H]1c1ccccc1 | 1.9 |
| O=C1O[C@@H](Br)C[C@@H]1c1ccccc1 | 0.0 |

**C16H21NO4S (±0.3 kcal/mol)**

| isomer | enthalpy above the lowest of these (kcal/mol) |
| --- | --- |
| C#C[C@@H]1CO[C@@H](SCc2cc(CO)cc(NO)c2)C[C@@H](O)C1 | 3.0 |
| C#C[C@@H]1CO[C@H](SCc2cc(CO)cc(NO)c2)C[C@H](O)C1 | 1.4 |
| C#C[C@@H]1CO[C@@H](SCc2cc(CO)cc(NO)c2)C[C@H](O)C1 | 1.3 |
| C#C[C@@H]1CO[C@H](SCc2cc(CO)cc(NO)c2)C[C@@H](O)C1 | 0.0 |

**C13H15ClN8O2 (±0.3 kcal/mol)**

| isomer | enthalpy above the lowest of these (kcal/mol) |
| --- | --- |
| CO/N=C\c1cc(C(N)=O)c(N(c2ncnnc2Cl)C(C)C)nn1 | 2.1 |
| CO/N=C/c1cc(C(N)=O)c(N(c2ncnnc2Cl)C(C)C)nn1 | 0.0 |

**C14H18N2O3S2 (±0.9 kcal/mol)**

| isomer | enthalpy above the lowest of these (kcal/mol) |
| --- | --- |
| C[C@@H]1OC[C@H](S(C)(=O)=O)[C@H]1C#Cn1cnc2c1SCCC2 | 47.0 |
| C=C(OC)c1cccc(NS(=O)(=O)[C@@]23CSCC[C@@H]2N3)c1 | 35.1 |
| O=S(=O)(c1ccc(/C=N/O)cc1)[C@@H]1C[C@H]2NCC[C@@H]2CS1 | 34.5 |
| CO[C@@]1(SC)O[C@H](N)C[C@@H]1COc1cccc2scnc12 | 0.8 |
| C[C@@]1(S(C)(=O)=O)SC[C@@H](N[C@@H](O)c2ccccc2)[C@H]1C#N | 0.8 |
| CS(=O)(=O)[C@@H]1C[C@H]2CC[C@@]2(C(=O)Nc2cccnc2)CS1 | 0.0 |

**C17H15N3O3S (±0.3 kcal/mol)**

| isomer | enthalpy above the lowest of these (kcal/mol) |
| --- | --- |
| O=S(=O)(CCO)c1cccc(/N=C\c2cccc3ccnnc23)c1 | 2.6 |
| O=S(=O)(CCO)c1cccc(/N=C/c2cccc3ccnnc23)c1 | 0.0 |